## Conformers, calculated (gas phase, atoms numbered as in the SMILES, hydrogens last, ±0.4 kJ/mol)

### C[C@@H](Oc1nnns1)[Si](C)(C)CO

conformer: shape | relative energy (kJ/mol)
1: C1-C2-O3-C4 -159°; C2-O3-C4-N5 -2°; C1-C2-Si9-C10 7°; C2-Si9-C12-O13 76°; Si9-C12-O13-H26 -43°; hydrogen bond O13-H···N5 2.03 Å | 0.00
2: C1-C2-O3-C4 -146°; C2-O3-C4-N5 3°; C1-C2-Si9-C10 -42°; C2-Si9-C12-O13 -60°; Si9-C12-O13-H26 -179° | 2.40
3: C1-C2-O3-C4 72°; C2-O3-C4-N5 5°; C1-C2-Si9-C10 -18°; C2-Si9-C12-O13 -51°; Si9-C12-O13-H26 -178° | 3.56
4: C1-C2-O3-C4 63°; C2-O3-C4-N5 2°; C1-C2-Si9-C10 174°; C2-Si9-C12-O13 49°; Si9-C12-O13-H26 -78°; hydrogen bond O13-H···N5 2.07 Å | 3.88
5: C1-C2-O3-C4 -81°; C2-O3-C4-N5 -1°; C1-C2-Si9-C10 56°; C2-Si9-C12-O13 -63°; Si9-C12-O13-H26 45° | 5.92

### C[C@@H](Oc1sccc1C(N)=O)[P@](CCCN)CC(=O)O/C=N\O

1: C1-C2-O3-C4 -77°; C2-O3-C4-S5 -15°; C7-C8-C9-N10 -174°; C8-C9-N10-H30 171°; C1-C2-P12-C13 -72° | 0.00
2: C1-C2-O3-C4 -75°; C2-O3-C4-S5 -65°; C7-C8-C9-N10 -173°; C8-C9-N10-H30 -9°; C1-C2-P12-C13 -75° | 7.95
3: C1-C2-O3-C4 -95°; C2-O3-C4-S5 42°; C7-C8-C9-N10 171°; C8-C9-N10-H30 5°; C1-C2-P12-C13 -87°; hydrogen bond N10-H···O23 2.22 Å | 15.58
4: C1-C2-O3-C4 -88°; C2-O3-C4-S5 19°; C7-C8-C9-N10 -179°; C8-C9-N10-H30 -18°; C1-C2-P12-C13 177° | 20.92
5: C1-C2-O3-C4 -101°; C2-O3-C4-S5 45°; C7-C8-C9-N10 -174°; C8-C9-N10-H30 180°; C1-C2-P12-C13 59° | 22.70

### C[C@@H](Oc1snc2c1[C@@H](N)[C@@H](C(N)=O)[C@@H](CCO)C2)[N+](=O)[O-]

1: C1-C2-O3-C4 -171°; C2-O3-C4-S5 35°; C8-C9-N10-H28 32°; C9-C11-C12-N13 -75°; C11-C12-N13-H31 20°; hydrogen bond N13-H···N10 2.24 Å | 0.00
2: C1-C2-O3-C4 35°; C2-O3-C4-S5 67°; C8-C9-N10-H28 -65°; C9-C11-C12-N13 2°; C11-C12-N13-H31 -24°; hydrogen bond N13-H···N10 2.04 Å | 4.32
3: C1-C2-O3-C4 -169°; C2-O3-C4-S5 29°; C8-C9-N10-H28 -66°; C9-C11-C12-N13 -128°; C11-C12-N13-H31 22° | 6.76
4: C1-C2-O3-C4 -171°; C2-O3-C4-S5 34°; C8-C9-N10-H28 -83°; C9-C11-C12-N13 -72°; C11-C12-N13-H31 20°; hydrogen bond N13-H···N10 2.20 Å | 7.07
5: C1-C2-O3-C4 -170°; C2-O3-C4-S5 28°; C8-C9-N10-H28 -67°; C9-C11-C12-N13 -121°; C11-C12-N13-H31 171° | 12.08

### C[C@@H](Oc1snc2c1[C@@H](N)[C@@H](C(N)=O)[C@H](CCO)C2)[N+](=O)[O-]

1: C1-C2-O3-C4 -170°; C2-O3-C4-S5 32°; C8-C9-N10-H28 -66°; C9-C11-C12-N13 48°; C11-C12-N13-H31 -19°; hydrogen bond N13-H···N10 1.98 Å | 0.00
2: C1-C2-O3-C4 -170°; C2-O3-C4-S5 32°; C8-C9-N10-H28 -66°; C9-C11-C12-N13 47°; C11-C12-N13-H31 -176°; hydrogen bond N13-H···N10 1.99 Å | 5.62
3: C1-C2-O3-C4 -166°; C2-O3-C4-S5 -179°; C8-C9-N10-H28 45°; C9-C11-C12-N13 -111°; C11-C12-N13-H31 177°; hydrogen bond N10-H···O14 2.12 Å | 6.90
4: C1-C2-O3-C4 -170°; C2-O3-C4-S5 31°; C8-C9-N10-H28 49°; C9-C11-C12-N13 42°; C11-C12-N13-H31 -12°; hydrogen bond N13-H···N10 1.96 Å | 7.89
5: C1-C2-O3-C4 -163°; C2-O3-C4-S5 -67°; C8-C9-N10-H28 -70°; C9-C11-C12-N13 54°; C11-C12-N13-H31 -27°; hydrogen bond N13-H···N10 1.97 Å | 9.91

### C[C@@H](Oc1snc2c1[C@@H](N)[C@H](C(N)=O)[C@@H](CCO)C2)[N+](=O)[O-]

1: C1-C2-O3-C4 -165°; C2-O3-C4-S5 -126°; C8-C9-N10-H28 64°; C9-C11-C12-N13 142°; C11-C12-N13-H31 18°; hydrogen bond N13-H···O18 2.02 Å | 0.00
2: C1-C2-O3-C4 -172°; C2-O3-C4-S5 47°; C8-C9-N10-H28 -62°; C9-C11-C12-N13 22°; C11-C12-N13-H31 13°; hydrogen bond N10-H···O22 2.24 Å; hydrogen bond N13-H···N10 1.94 Å; hydrogen bond O18-H···O14 1.93 Å | 2.11
3: C1-C2-O3-C4 -170°; C2-O3-C4-S5 30°; C8-C9-N10-H28 67°; C9-C11-C12-N13 -10°; C11-C12-N13-H31 173°; hydrogen bond N13-H···N10 2.09 Å; hydrogen bond O18-H···O14 1.85 Å | 3.75
4: C1-C2-O3-C4 -170°; C2-O3-C4-S5 27°; C8-C9-N10-H28 51°; C9-C11-C12-N13 72°; C11-C12-N13-H31 -168°; hydrogen bond N13-H···N10 2.16 Å | 10.43
5: C1-C2-O3-C4 -173°; C2-O3-C4-S5 25°; C8-C9-N10-H28 60°; C9-C11-C12-N13 139°; C11-C12-N13-H31 19°; hydrogen bond N13-H···O18 2.05 Å | 11.57